# Calculated conformers (isolated molecules, atoms numbered as in the SMILES, hydrogens last, ±0.4 kJ/mol)

## CSC[P@](CC(C)=O)[C@@H]1NC[C@H](CO)[C@@]2(CO)CCNC[C@H]12

| conformer | shape | ΔE (kJ/mol) |
| --- | --- | --- |
| 1 | C1-S2-C3-P4 -163°; S2-C3-P4-C5 -151°; C3-P4-C5-C6 -175°; P4-C5-C6-C7 -81°; C3-P4-C9-N10 -3°; P4 on C9 axial; C13 on C12 equatorial; C16 on C15 axial; C18 on C15 equatorial; C21 on C22 equatorial; C12 on C15 equatorial; C16 on C15 axial; C9 on C22 equatorial | 0.00 |
| 2 | C1-S2-C3-P4 75°; S2-C3-P4-C5 -162°; C3-P4-C5-C6 -55°; P4-C5-C6-C7 98°; C3-P4-C9-N10 -33°; P4 on C9 axial; C13 on C12 equatorial; C16 on C15 axial; C18 on C15 equatorial; C21 on C22 equatorial; C12 on C15 equatorial; C16 on C15 axial; C9 on C22 equatorial | 3.28 |
| 3 | C1-S2-C3-P4 180°; S2-C3-P4-C5 -69°; C3-P4-C5-C6 -54°; P4-C5-C6-C7 101°; C3-P4-C9-N10 -38°; hydrogen bond O14-H···O17 1.84 Å | 7.16 |
| 4 | C1-S2-C3-P4 -174°; S2-C3-P4-C5 48°; C3-P4-C5-C6 50°; P4-C5-C6-C7 -155°; C3-P4-C9-N10 -48°; hydrogen bond O14-H···O17 1.89 Å | 18.33 |
| 5 | C1-S2-C3-P4 -72°; S2-C3-P4-C5 -73°; C3-P4-C5-C6 -72°; P4-C5-C6-C7 88°; C3-P4-C9-N10 31°; hydrogen bond N10-H···O17 1.95 Å; hydrogen bond O17-H···O14 1.97 Å | 22.92 |

## CSC[P@](COC(F)(F)F)c1nnno1

| conformer | shape | ΔE (kJ/mol) |
| --- | --- | --- |
| 1 | C1-S2-C3-P4 161°; S2-C3-P4-C5 -77°; C3-P4-C5-O6 -47°; P4-C5-O6-C7 178°; C5-O6-C7-F8 180° | 0.00 |
| 2 | C1-S2-C3-P4 157°; S2-C3-P4-C5 -75°; C3-P4-C5-O6 -40°; P4-C5-O6-C7 179°; C5-O6-C7-F8 -61° | 2.13 |
| 3 | C1-S2-C3-P4 76°; S2-C3-P4-C5 -178°; C3-P4-C5-O6 -46°; P4-C5-O6-C7 -179°; C5-O6-C7-F8 60° | 3.05 |
| 4 | C1-S2-C3-P4 -180°; S2-C3-P4-C5 50°; C3-P4-C5-O6 70°; P4-C5-O6-C7 175°; C5-O6-C7-F8 -62° | 3.23 |

## CSC[P@](C[N+](=O)[O-])/C(=N\O)c1ccccc1

| conformer | shape | ΔE (kJ/mol) |
| --- | --- | --- |
| 1 | C1-S2-C3-P4 145°; S2-C3-P4-C5 -74°; C3-P4-C5-N6 -55°; P4-C5-N6-O7 86°; C3-P4-C9-N10 173° | 0.00 |
| 2 | C1-S2-C3-P4 -144°; S2-C3-P4-C5 -172°; C3-P4-C5-N6 -54°; P4-C5-N6-O7 -95°; C3-P4-C9-N10 175° | 0.81 |
| 3 | C1-S2-C3-P4 -79°; S2-C3-P4-C5 -70°; C3-P4-C5-N6 -49°; P4-C5-N6-O7 -84°; C3-P4-C9-N10 -22° | 2.06 |
| 4 | C1-S2-C3-P4 -155°; S2-C3-P4-C5 62°; C3-P4-C5-N6 85°; P4-C5-N6-O7 -75°; C3-P4-C9-N10 -62° | 5.48 |
| 5 | C1-S2-C3-P4 -159°; S2-C3-P4-C5 58°; C3-P4-C5-N6 76°; P4-C5-N6-O7 97°; C3-P4-C9-N10 124° | 9.39 |

## CSCS(=O)(=O)[C@]12CCCSCN[C@@H]1CCO2

| conformer | shape | ΔE (kJ/mol) |
| --- | --- | --- |
| 1 | C1-S2-C3-S4 75°; S2-C3-S4-O5 -161°; C3-S4-C7-C8 -67° | 0.00 |
| 2 | C1-S2-C3-S4 75°; S2-C3-S4-O5 -30°; C3-S4-C7-C8 -59°; hydrogen bond N13-H···O5 2.20 Å | 6.60 |
| 3 | C1-S2-C3-S4 -83°; S2-C3-S4-O5 61°; C3-S4-C7-C8 70° | 11.53 |
| 4 | C1-S2-C3-S4 -166°; S2-C3-S4-O5 -28°; C3-S4-C7-C8 -68° | 13.18 |
| 5 | C1-S2-C3-S4 97°; S2-C3-S4-O5 171°; C3-S4-C7-C8 -53°; hydrogen bond N13-H···O5 2.16 Å | 14.99 |

## CSCS(=O)(=O)[C@H]1[C@@H](C)C[C@H](C)C[C@H]1C

| conformer | shape | ΔE (kJ/mol) |
| --- | --- | --- |
| 1 | C1-S2-C3-S4 77°; S2-C3-S4-O5 177°; C3-S4-C7-C8 88°; S4 on C7 axial; C9 on C8 equatorial; C12 on C11 axial; C15 on C14 equatorial | 0.00 |
| 2 | C1-S2-C3-S4 77°; S2-C3-S4-O5 -39°; C3-S4-C7-C8 163°; S4 on C7 equatorial; C9 on C8 axial; C12 on C11 equatorial; C15 on C14 axial | 0.93 |
| 3 | C1-S2-C3-S4 -81°; S2-C3-S4-O5 -69°; C3-S4-C7-C8 59°; S4 on C7 equatorial; C9 on C8 axial; C12 on C11 equatorial; C15 on C14 axial | 4.53 |
| 4 | C1-S2-C3-S4 83°; S2-C3-S4-O5 -60°; C3-S4-C7-C8 90°; S4 on C7 axial; C9 on C8 equatorial; C12 on C11 axial; C15 on C14 equatorial | 10.97 |
| 5 | C1-S2-C3-S4 80°; S2-C3-S4-O5 -66°; C3-S4-C7-C8 144°; S4 on C7 axial; C9 on C8 equatorial; C12 on C11 axial; C15 on C14 equatorial | 11.08 |

## CSCS(=O)(=O)[C@H]1[C@H](CN)[C@H](NC(=O)c2nnsn2)[C@@H]1SC

| conformer | shape | ΔE (kJ/mol) |
| --- | --- | --- |
| 1 | C1-S2-C3-S4 80°; S2-C3-S4-O5 64°; C3-S4-C7-C8 179°; C7-C8-C9-N10 178°; C8-C9-N10-H32 56°; hydrogen bond N10-H···O14 2.16 Å | 0.00 |
| 2 | C1-S2-C3-S4 -81°; S2-C3-S4-O5 65°; C3-S4-C7-C8 73°; C7-C8-C9-N10 69°; C8-C9-N10-H32 -169° | 6.26 |
| 3 | C1-S2-C3-S4 83°; S2-C3-S4-O5 -65°; C3-S4-C7-C8 57°; C7-C8-C9-N10 174°; C8-C9-N10-H32 67°; hydrogen bond N10-H···O14 2.16 Å | 7.28 |
| 4 | C1-S2-C3-S4 -161°; S2-C3-S4-O5 -54°; C3-S4-C7-C8 60°; C7-C8-C9-N10 -41°; C8-C9-N10-H32 80°; hydrogen bond N12-H···N10 2.08 Å | 7.85 |
| 5 | C1-S2-C3-S4 -77°; S2-C3-S4-O5 -174°; C3-S4-C7-C8 86°; C7-C8-C9-N10 -168°; C8-C9-N10-H32 -63°; hydrogen bond N12-H···N10 2.14 Å | 14.41 |